Geometry, calculated (gas phase, Å, at the energy minimum)

31
C10H16N2O2S
C 0.1001 2.2042 0.0051
C 2.3517 1.7733 1.9480
H -1.4619 -2.8201 -0.3204
H -0.1992 -0.1495 -4.4388
N -1.6274 -1.1830 1.6767
H -0.0140 2.5929 1.0140
H -2.2902 -0.8354 2.3545
H 0.5732 2.9759 -0.5989
H -2.1164 -0.2434 -0.6630
H -1.5654 2.3454 -1.4344
H -2.0485 1.9391 0.2112
H 0.1005 -0.2278 2.1322
C -0.5828 -2.8298 -0.9580
O 0.9518 -2.3910 1.0820
H 1.4124 0.7908 -0.9644
S 0.6639 -1.8226 -0.2133
C -1.2822 1.7895 -0.5444
H 1.8034 2.7007 2.0306
H -0.7979 -2.4561 -1.9537
C -0.1054 -0.1831 0.1360
H -0.1424 -3.8240 -1.0025
N -0.6597 -0.1532 1.4654
C -0.4879 -0.0357 -3.4233
H -1.1680 -2.0015 2.0639
H 3.1766 1.6265 2.6300
O 1.7334 -1.6571 -1.1570
C 2.0527 0.8450 1.0393
C -0.8005 0.0792 -2.2646
C -1.1817 0.2775 -0.8670
C 0.9570 0.9300 0.0188
H 2.6547 -0.0564 0.9960
SMILES: C#C[C@@H]1CC[C@@H](C=C)[C@]1(NN)S(C)(=O)=O